Computed conformers (gas phase, atoms numbered as in the SMILES, hydrogens last, ±0.4 kJ/mol):

**N#CCC(=O)[C@@H](O)[C@H]1CO1**

conformer,shape,energy above the lowest (kJ/mol)
1,C2-C3-C4-O5 120°; C3-C4-C6-O7 -1°; C4-C6-O7-H14 88°; C4-C6-C8-C9 -162°; hydrogen bond O7-H···O10 2.14 Å,0.00
2,C2-C3-C4-O5 170°; C3-C4-C6-O7 165°; C4-C6-O7-H14 19°; C4-C6-C8-C9 -55°; hydrogen bond O7-H···O5 2.07 Å,0.85
3,C2-C3-C4-O5 -4°; C3-C4-C6-O7 0°; C4-C6-O7-H14 94°; C4-C6-C8-C9 -163°; hydrogen bond O7-H···O10 2.06 Å,1.11
4,C2-C3-C4-O5 118°; C3-C4-C6-O7 -22°; C4-C6-O7-H14 170°; C4-C6-C8-C9 100°,4.38

**CC(=O)/C=C/Cl**

conformer,shape,energy above the lowest (kJ/mol)
1,C1-C2-C4-C5 0°,0.00
2,C1-C2-C4-C5 -179°,0.18